Isomers (calculated, gas phase, 298.15 K)

C18H22O2 (±0.3 kcal/mol)

{"isomer": "C#C/C=C/[C@@]1(OCC)CCc2cccc(OC)c2CC1", "delta_h_relative_to_the_lowest_isomer_listed_kcal_per_mol": 0.0}
{"isomer": "C#C/C=C\\[C@@]1(OCC)CCc2cccc(OC)c2CC1", "delta_h_relative_to_the_lowest_isomer_listed_kcal_per_mol": 2.2}

C12H14F3NO (±0.3 kcal/mol)

{"isomer": "CC(C)C/C(=N\\O)c1ccc(C(F)(F)F)cc1", "delta_h_relative_to_the_lowest_isomer_listed_kcal_per_mol": 0.0}
{"isomer": "CC(C)C/C(=N/O)c1ccc(C(F)(F)F)cc1", "delta_h_relative_to_the_lowest_isomer_listed_kcal_per_mol": 1.6}

C13H20N4O3Si (±0.9 kcal/mol)

{"isomer": "COc1cnnc(Cc2nonc2[Si](C)(C)[C@@H](C)OC)c1", "delta_h_relative_to_the_lowest_isomer_listed_kcal_per_mol": 0.0}
{"isomer": "COc1nncc([C@@H](C)C[Si](C)(C)c2cnoc2)c1NO", "delta_h_relative_to_the_lowest_isomer_listed_kcal_per_mol": 1.2}

C17H27N3OS (±0.3 kcal/mol)

{"isomer": "c1sc(CCN2CC[C@@H]3CCOCC[C@@H]32)nc1CNC1CC1", "delta_h_relative_to_the_lowest_isomer_listed_kcal_per_mol": 0.0}
{"isomer": "c1sc(CCN2CC[C@@H]3CCOCC[C@H]32)nc1CNC1CC1", "delta_h_relative_to_the_lowest_isomer_listed_kcal_per_mol": 0.9}

C3H3N3 (±0.3 kcal/mol)

{"isomer": "c1ncncn1", "delta_h_relative_to_the_lowest_isomer_listed_kcal_per_mol": 0.0}
{"isomer": "N#CCN=C=N", "delta_h_relative_to_the_lowest_isomer_listed_kcal_per_mol": 20.5}
{"isomer": "c1cnncn1", "delta_h_relative_to_the_lowest_isomer_listed_kcal_per_mol": 26.4}
{"isomer": "CC(C#N)=[N+]=[N-]", "delta_h_relative_to_the_lowest_isomer_listed_kcal_per_mol": 37.9}
{"isomer": "N#CCC=[N+]=[N-]", "delta_h_relative_to_the_lowest_isomer_listed_kcal_per_mol": 41.5}

C8H8S2 (±0.5 kcal/mol)

{"isomer": "C=C(/C=C/S)c1cccs1", "delta_h_relative_to_the_lowest_isomer_listed_kcal_per_mol": 0.0}
{"isomer": "C=CC(=S)Cc1cccs1", "delta_h_relative_to_the_lowest_isomer_listed_kcal_per_mol": 1.5}
{"isomer": "SCC=C=Cc1cccs1", "delta_h_relative_to_the_lowest_isomer_listed_kcal_per_mol": 13.6}
{"isomer": "CSCC#Cc1cccs1", "delta_h_relative_to_the_lowest_isomer_listed_kcal_per_mol": 16.6}
{"isomer": "C#CCc1ccc(SC)s1", "delta_h_relative_to_the_lowest_isomer_listed_kcal_per_mol": 20.8}